# Bond lengths and angles of O=C(Cc1ccccc1)N1CC[C@H]2CCN[C@@H]21 (calculated, isolated molecules, atoms numbered as in the SMILES, hydrogens last)

bond: length (Å)
- O1=C2: 1.224
- C2-C3: 1.516
- C3-C4: 1.511
- C4:C5: 1.396
- C5:C6: 1.390
- C6:C7: 1.391
- C7:C8: 1.390
- C8:C9: 1.391
- C2-N10: 1.355
- N10-C11: 1.478
- C11-C12: 1.546
- C12-C13: 1.515
- C13-C14: 1.513
- C14-C15: 1.549
- C15-N16: 1.500
- N16-C17: 1.449
- C9:C4: 1.395
- C17-N10: 1.455
- C17-C13: 1.510

angle: value (degrees)
- O1-C2-C3: 121.8
- O1-C2-N10: 121.4
- C3-C2-N10: 116.8
- C2-C3-C4: 113.0
- C3-C4-C5: 121.1
- C3-C4-C9: 120.3
- C5-C4-C9: 118.6
- C4-C5-C6: 120.6
- C5-C6-C7: 120.3
- C6-C7-C8: 119.6
- C7-C8-C9: 120.0
- C8-C9-C4: 120.9
- C2-N10-C11: 119.2
- C2-N10-C17: 128.9